## Geometry (calculated, isolated molecules, Å, at the energy minimum)

19
C3H8ClNO4S2
H 1.7432 1.9955 2.0586
H 0.1471 2.2279 2.8230
C 1.0538 -0.2495 0.1724
S 0.2392 0.2313 1.6941
H 0.3298 2.4899 1.0576
O 0.0515 1.7305 -1.1437
H 1.0596 -1.3387 0.1689
O 1.0135 -0.1872 -2.4086
Cl -0.8533 -3.0047 -0.7405
O 0.8495 -0.5420 2.7293
C 0.6685 1.9223 1.9185
H -2.3984 -1.8756 -2.0967
H 2.0732 0.1337 0.1698
O -1.1785 0.1483 1.4740
H -0.7416 -1.8066 -2.7683
H -1.7598 -0.1402 -0.5451
N -1.2063 -0.3741 -1.3635
C -1.3528 -1.6936 -1.8823
S 0.2616 0.3327 -1.3177

Structure: CS(=O)(=O)CS(=O)(=O)NCCl

17
C3H8N2O3S
H 1.8037 0.9614 1.6647
C -2.1926 0.1703 -0.4950
H -0.8273 0.8885 0.9904
O -3.1946 0.7679 -0.8398
H 2.9661 0.9940 0.3010
H -2.9250 -1.7055 -0.6324
C -0.9397 0.9479 -0.0921
O 0.5075 -1.3880 0.9113
S 1.2770 -0.5979 -0.0074
O 2.0110 -1.2110 -1.0647
C 2.3827 0.3647 0.9651
H -1.1223 1.9846 -0.3605
H 0.3323 0.4396 -1.7104
N 0.3054 0.5060 -0.7043
H 3.0206 -0.3311 1.5035
H -1.3106 -1.6157 0.0130
N -2.0942 -1.1756 -0.4422

Structure: CS(=O)(=O)NCC(N)=O